Distorted molecules, calculated positions (Å), relaxed positions (Å), forces (kJ/mol/Å, ±0.9) and work on the way back, half of force times distance (kJ/mol). Atoms in the order of the SMILES, hydrogens last

C#CC[C@@H]1C=C1c1ccc(Cl)cc1

22
positions, relaxed positions, forces, work
C -3.195 -1.702 -0.862 -3.206 -1.682 -0.868 13.9 18.7 -24.0 0.2
C -2.371 -1.202 -1.614 -2.384 -1.191 -1.603 -116.7 -84.5 104.1 0.9
C -1.389 -0.565 -2.481 -1.386 -0.554 -2.461 -32.5 47.6 79.9 1.0
C -0.895 0.726 -1.874 -0.907 0.769 -1.882 -79.9 124.4 -26.9 3.3
C 0.476 1.278 -2.167 0.472 1.290 -2.175 73.1 53.7 -76.9 0.5
C 0.270 0.821 -0.965 0.283 0.820 -0.975 22.2 -57.2 8.2 0.1
C 0.725 0.451 0.350 0.745 0.495 0.352 42.8 54.3 0.9 1.6
C 2.028 0.817 0.739 2.044 0.817 0.760 53.2 3.0 26.8 0.7
C 2.479 0.506 2.037 2.483 0.494 2.034 -48.6 -31.2 -79.0 0.2
C 1.644 -0.190 2.896 1.616 -0.160 2.902 -51.7 30.5 17.1 1.2
Cl 2.188 -0.600 4.514 2.164 -0.574 4.491 -18.5 11.4 -62.2 1.1
C 0.328 -0.475 2.516 0.323 -0.491 2.519 -39.4 -108.1 111.1 1.1
C -0.141 -0.196 1.253 -0.108 -0.161 1.242 172.2 91.2 -31.3 4.6
H -3.965 -2.137 -0.214 -3.934 -2.123 -0.234 87.5 45.7 -69.9 2.4
H -1.824 -0.409 -3.445 -1.821 -0.395 -3.451 -26.1 22.6 -62.2 0.3
H -0.541 -1.178 -2.604 -0.533 -1.222 -2.585 93.0 -100.8 -20.7 2.4
H -1.701 1.465 -1.714 -1.713 1.482 -1.716 23.4 -37.1 -8.2 -0.4
H 1.149 1.762 -2.911 1.112 1.742 -2.908 -77.3 -56.3 81.7 2.1
H 2.728 1.343 0.037 2.707 1.327 0.074 -91.8 -56.2 68.5 2.7
H 3.466 0.728 2.356 3.483 0.740 2.358 64.2 27.7 10.3 0.7
H -0.331 -1.006 3.219 -0.330 -1.000 3.212 41.8 36.0 -27.7 0.2
H -1.119 -0.413 0.939 -1.108 -0.419 0.919 -104.7 -35.4 -19.4 -0.3

Sum of the work: 26.6 kJ/mol. Energy above the relaxed shape: 26.8 kJ/mol

CP(C)[C@@H]1C(=O)NC(=O)[C@@H]1[N+](=O)[O-]

22
positions, relaxed positions, forces, work
C -2.164 0.048 1.122 -2.164 0.048 1.122 0.7 0.9 0.7 0.0
P -0.375 -0.216 1.447 -0.375 -0.216 1.447 6.8 -1.8 0.7 0.0
C -0.407 -2.022 1.755 -0.407 -2.022 1.755 221.9 -81.0 17.3 0.0
C 0.178 -0.256 -0.341 0.178 -0.256 -0.341 3.0 2.4 1.4 0.0
C 1.614 -0.720 -0.545 1.614 -0.720 -0.545 1.8 -5.2 3.6 0.0
O 2.194 -1.602 0.030 2.194 -1.602 0.030 -0.1 5.8 -5.2 0.0
N 2.144 0.025 -1.590 2.144 0.025 -1.590 1.9 -1.0 -0.3 0.0
C 1.337 1.041 -2.041 1.337 1.041 -2.041 -1.7 -4.5 3.4 0.0
O 1.550 1.784 -2.958 1.550 1.784 -2.958 1.8 4.0 -4.1 0.0
C 0.104 1.054 -1.130 0.104 1.054 -1.130 -2.6 0.4 0.6 0.0
N 0.253 2.250 -0.226 0.253 2.250 -0.226 0.0 4.1 3.4 0.0
O -0.752 2.902 0.004 -0.752 2.902 0.004 3.3 -3.0 -1.4 0.0
O 1.364 2.455 0.231 1.364 2.455 0.231 -3.6 -1.0 -1.8 0.0
H -2.561 -0.664 0.398 -2.561 -0.664 0.398 -1.7 -2.3 -1.5 0.0
H -2.701 -0.075 2.062 -2.701 -0.075 2.062 -0.1 -0.1 0.4 0.0
H -2.336 1.064 0.770 -2.336 1.064 0.770 0.1 -0.1 0.4 0.0
H -0.947 -2.563 0.977 -0.947 -2.563 0.977 7.0 -4.4 -0.9 0.0
H -0.909 -2.186 2.710 -0.909 -2.186 2.710 7.7 -2.8 0.4 0.0
H 0.709 -2.441 1.828 0.608 -2.403 1.821 -244.7 91.1 -16.1 14.1
H -0.449 -0.988 -0.860 -0.449 -0.988 -0.860 -1.8 -2.0 -1.6 0.0
H 3.070 -0.135 -1.953 3.070 -0.135 -1.953 -0.5 0.0 0.4 0.0
H -0.815 1.208 -1.682 -0.815 1.208 -1.682 0.9 0.4 0.2 0.0

Sum of the work: 14.1 kJ/mol. Energy above the relaxed shape: 15.6 kJ/mol